Geometry and vibrations (calculated, gas phase, Å, at the energy minimum)

CN(/C=N\O)C[Si@@](C)(CO)Oc1nc(F)no1, C7H13FN4O4Si:

30
CN(/C=N\O)C[Si@@](C)(CO)Oc1nc(F)no1 C7H13FN4O4Si
C 2.685 3.048 -2.033
F 3.504 3.185 -3.037
H -3.842 -0.388 0.900
Si 0.756 -0.316 0.027
O 0.807 1.392 0.148
O 1.414 3.465 -0.418
H -2.017 1.067 2.803
H -0.520 -1.845 1.464
O 0.039 -2.247 -1.661
C -2.917 -0.946 0.826
C 1.498 2.156 -0.640
O -1.935 -2.921 0.259
H 2.766 -0.769 1.387
C 0.106 -0.815 -1.650
N 2.241 4.082 -1.389
N -3.131 -2.145 0.409
H 2.422 -2.079 0.246
H -2.994 1.489 1.383
H -0.862 -0.362 -1.886
C -2.033 1.102 1.710
N 2.274 1.819 -1.632
H -0.116 -0.392 2.344
H 0.800 -0.519 -2.435
H 3.161 -0.583 -0.329
H -2.304 -3.777 0.032
C -0.471 -0.764 1.377
H -0.699 -2.507 -1.091
C 2.437 -0.996 0.373
N -1.812 -0.219 1.141
H -1.256 1.783 1.373

Frequencies (harmonic, cm-1): 10, 33, 36, 46, 56, 92, 111, 112, 125, 138, 156, 187, 190, 203, 214, 252, 276, 293, 308, 371, 396, 407, 411, 439, 484, 545, 626, 627, 654, 694, 703, 709, 734, 740, 774, 784, 807, 835, 851, 871, 882, 921, 930, 947, 1036, 1052, 1106, 1109, 1146, 1159, 1187, 1288, 1293, 1296, 1301, 1336, 1362, 1410, 1419, 1454, 1456, 1463, 1468, 1474, 1478, 1479, 1499, 1534, 1640, 1655, 1728, 3013, 3016, 3017, 3038, 3102, 3111, 3126, 3131, 3146, 3153, 3183, 3684, 3842
Zero-point energy: 588.4 kJ/mol
Entropy at 298.15 K (vibrations below 60 cm^-1 counted as 60): 596.8 J/(mol K)
Rotational constants (GHz): 0.809, 0.227, 0.201

CN(/C=N/O)c1ccccc1CCOC(=O)c1nnn(C#N)c1Cl, C14H13ClN6O3:

37
CN(/C=N/O)c1ccccc1CCOC(=O)c1nnn(C#N)c1Cl C14H13ClN6O3
H -1.354 -0.462 3.072
H 0.979 2.010 0.861
N -4.641 1.812 -4.134
H 3.478 -0.406 0.472
C 0.316 -0.335 1.735
H -1.974 -0.927 0.621
N -0.785 2.553 -0.071
H 2.180 -2.492 4.363
C 2.412 -0.398 0.239
N -2.711 0.481 -3.253
H 3.324 -1.761 2.308
H -2.164 0.565 -0.322
C -0.329 -0.756 2.900
H -0.194 -1.849 4.735
C -0.787 -0.216 -2.573
C 2.293 -1.476 2.477
O -0.084 3.772 -0.256
O 1.445 0.515 -2.504
N -0.416 0.438 0.791
H -2.439 0.608 1.410
C 1.649 -0.711 1.502
H 2.904 -1.252 -1.679
N -1.716 -1.209 -2.403
Cl -0.890 2.400 -3.571
H 2.296 -2.437 -0.493
C 0.626 -0.306 -2.170
C -0.016 1.727 0.537
C -3.752 1.194 -3.728
H 2.192 0.588 -0.162
C 1.652 -1.894 3.634
C -1.832 0.150 0.625
C 2.199 -1.422 -0.868
C -1.412 0.874 -3.120
H -0.767 4.340 -0.617
N -2.868 -0.820 -2.804
O 0.860 -1.363 -1.397
C 0.327 -1.536 3.842

Frequencies (harmonic, cm-1): 20, 30, 38, 48, 70, 73, 82, 96, 114, 124, 135, 160, 183, 192, 225, 236, 251, 260, 285, 289, 297, 334, 355, 360, 366, 402, 416, 430, 454, 474, 490, 533, 552, 566, 579, 588, 646, 648, 680, 706, 755, 760, 778, 797, 823, 836, 866, 884, 964, 971, 977, 986, 998, 1000, 1021, 1022, 1062, 1078, 1088, 1133, 1147, 1164, 1178, 1180, 1220, 1232, 1255, 1279, 1292, 1310, 1325, 1335, 1337, 1349, 1379, 1388, 1423, 1442, 1447, 1465, 1484, 1492, 1494, 1496, 1527, 1538, 1596, 1627, 1650, 1689, 1779, 2316, 3022, 3060, 3082, 3119, 3135, 3150, 3163, 3167, 3168, 3190, 3204, 3213, 3856
Zero-point energy: 711.5 kJ/mol
Entropy at 298.15 K (vibrations below 60 cm^-1 counted as 60): 653.8 J/(mol K)
Rotational constants (GHz): 0.414, 0.149, 0.147

CN(/C=N\O)c1ccccc1CCOC(=O)c1nnn(C#N)c1Cl, C14H13ClN6O3:

37
CN(/C=N\O)c1ccccc1CCOC(=O)c1nnn(C#N)c1Cl C14H13ClN6O3
O 0.844 1.821 0.385
O 1.582 1.281 2.452
O -0.114 -1.353 2.743
N -1.140 1.429 3.357
C 2.174 1.637 -0.131
H -1.477 -1.818 -2.149
H 1.401 -0.277 -4.904
C -1.840 1.836 1.291
H -1.855 -2.494 -0.054
H 1.523 -2.611 0.288
H 2.372 -0.380 0.520
C -0.529 -1.335 -2.329
N 0.836 -2.162 2.102
C 0.297 -1.002 -1.251
C 1.904 -0.142 -2.822
N -2.884 1.749 2.168
H 2.195 2.226 -1.044
C 2.440 0.167 -0.416
C -4.200 1.868 1.907
C -0.730 1.626 2.064
Cl -2.097 2.134 -0.344
N -2.414 1.497 3.444
N -5.328 1.969 1.667
N -0.115 -1.276 0.078
C 0.696 1.548 1.688
H -2.108 -0.748 -0.220
H 2.859 0.332 -3.012
C -1.539 -1.511 0.306
C -0.146 -1.067 -3.636
C 1.532 -0.373 -1.496
H -0.803 -1.338 -4.450
H 2.892 2.027 0.587
C 1.084 -0.477 -3.891
C 0.770 -2.051 0.829
H 0.181 -1.370 3.657
H -1.742 -1.449 1.369
H 3.475 0.086 -0.754

Frequencies (harmonic, cm-1): 19, 33, 39, 63, 74, 77, 86, 90, 113, 119, 130, 157, 199, 205, 229, 259, 260, 270, 280, 306, 320, 338, 358, 377, 396, 429, 446, 466, 473, 492, 532, 543, 561, 574, 586, 596, 643, 680, 692, 710, 758, 773, 783, 793, 830, 859, 868, 882, 907, 940, 961, 982, 994, 996, 1008, 1023, 1062, 1075, 1085, 1130, 1149, 1166, 1172, 1182, 1209, 1217, 1239, 1261, 1304, 1313, 1330, 1335, 1340, 1356, 1381, 1395, 1397, 1427, 1445, 1459, 1488, 1493, 1497, 1511, 1529, 1535, 1580, 1626, 1649, 1702, 1811, 2315, 3015, 3057, 3083, 3110, 3135, 3150, 3164, 3169, 3174, 3190, 3206, 3216, 3832
Zero-point energy: 713.3 kJ/mol
Entropy at 298.15 K (vibrations below 60 cm^-1 counted as 60): 645.5 J/(mol K)
Rotational constants (GHz): 0.343, 0.192, 0.169